## Conformers of C=C[C@@H](N/C=C/c1ccco1)c1ccc(C)cc1 (calculated, gas phase, atoms numbered as in the SMILES, hydrogens last, ±0.1 kcal/mol)

| conformer | shape | relative energy (kcal/mol) |
| --- | --- | --- |
| 1 | C1-C2-C3-N4 116°; C2-C3-N4-C5 -164°; C3-N4-C5-C6 -15°; C5-C6-C7-C8 179°; C2-C3-C12-C13 84° | 0.00 |
| 2 | C1-C2-C3-N4 133°; C2-C3-N4-C5 -79°; C3-N4-C5-C6 15°; C5-C6-C7-C8 -179°; C2-C3-C12-C13 109° | 1.01 |
| 3 | C1-C2-C3-N4 13°; C2-C3-N4-C5 -173°; C3-N4-C5-C6 8°; C5-C6-C7-C8 177°; C2-C3-C12-C13 89° | 1.30 |
| 4 | C1-C2-C3-N4 -10°; C2-C3-N4-C5 -76°; C3-N4-C5-C6 -152°; C5-C6-C7-C8 -180°; C2-C3-C12-C13 128° | 1.73 |